Calculated bonds broken and formed (gas phase, 298.15 K, bond dissociation enthalpies in kcal/mol, from a machine-learned potential, ±0.7 kcal/mol):

NCC(=O)CC(N)=O + hydrogen ([H][H]) → formamide (NC=O) + CC(=O)CN: ΔH -3.6 kcal/mol
  broken: C-C in NCC(=O)CC(N)=O 82.6, H-H in hydrogen ([H][H]) 104.1
  formed: C-H in formamide (NC=O) 93.8, C-H in CC(=O)CN 96.5

O=C(CC(=O)C(F)F)c1ccc(C(F)(F)F)cc1 + hydrogen peroxide (OO) → O=C(O)CC(=O)c1ccc(C(F)(F)F)cc1 + OC(F)F: ΔH -88.5 kcal/mol
  broken: C-C in O=C(CC(=O)C(F)F)c1ccc(C(F)(F)F)cc1 82.5, O-O in hydrogen peroxide (OO) 50.1
  formed: C-O in O=C(O)CC(=O)c1ccc(C(F)(F)F)cc1 109.2, C-O in OC(F)F 111.9

O=C(CC(=O)c1ccc(C(F)(F)F)cc1)B(O)O + chlorine (ClCl) → O=C(CCl)B(O)O + O=C(Cl)c1ccc(C(F)(F)F)cc1: ΔH -23.2 kcal/mol
  broken: C-C in O=C(CC(=O)c1ccc(C(F)(F)F)cc1)B(O)O 76.0, Cl-Cl in chlorine (ClCl) 57.8
  formed: C-Cl in O=C(CCl)B(O)O 73.1, C-Cl in O=C(Cl)c1ccc(C(F)(F)F)cc1 83.9

O=C(CC(=O)c1ccco1)c1ccc(Cl)cc1 + water (O) → 2-carboxyfuran (O=C(O)c1ccco1) + CC(=O)c1ccc(Cl)cc1: ΔH -6.9 kcal/mol
  broken: C-C in O=C(CC(=O)c1ccco1)c1ccc(Cl)cc1 79.7, O-H in water (O) 118.6
  formed: C-O in 2-carboxyfuran (O=C(O)c1ccco1) 108.5, C-H in CC(=O)c1ccc(Cl)cc1 96.7

O=C(CC(=O)c1cccs1)B(O)O + water (O) → 2-carboxythiophene (O=C(O)c1cccs1) + CC(=O)B(O)O: ΔH -7.2 kcal/mol
  broken: C-C in O=C(CC(=O)c1cccs1)B(O)O 76.3, O-H in water (O) 118.6
  formed: C-O in 2-carboxythiophene (O=C(O)c1cccs1) 108.0, C-H in CC(=O)B(O)O 94.1